## Computed bond dissociation enthalpies (isolated molecules, 298.15 K, ±2 kJ/mol)

### C#CC1CN(C#C)CCO1

| bond | radicals formed | bond dissociation enthalpy (kJ/mol) |
| --- | --- | --- |
| C-H | C#C[C]1CN(C#C)CCO1 + [H] (hydrogen atom) | 364.0 |
| C-H | C#CC1CN(C#C)[CH]CO1 + [H] (hydrogen atom) | 396.2 |
| C-H | C#CC1[CH]N(C#C)CCO1 + [H] (hydrogen atom) | 399.5 |
| C-H | C#CC1CN(C#C)C[CH]O1 + [H] (hydrogen atom) | 408.9 |
| C-N | C#CC1C[N]CCO1 + [C]#C | 477.6 |
| C-H | [C]#CN1CCOC(C#C)C1 + [H] (hydrogen atom) | 478.7 |
| C-C | [C]#C + C#CN1C[CH]OCC1 | 504.4 |
| C-H | [C]#CC1CN(C#C)CCO1 + [H] (hydrogen atom) | 559.3 |

### C#CC1CN(C#N)CCO1

| bond | radicals formed | bond dissociation enthalpy (kJ/mol) |
| --- | --- | --- |
| C-H | C#C[C]1CN(C#N)CCO1 + [H] (hydrogen atom) | 365.2 |
| C-H | C#CC1CN(C#N)[CH]CO1 + [H] (hydrogen atom) | 401.9 |
| C-H | C#CC1[CH]N(C#N)CCO1 + [H] (hydrogen atom) | 405.5 |
| C-H | C#CC1CN(C#N)C[CH]O1 + [H] (hydrogen atom) | 409.9 |
| C-N | C#CC1C[N]CCO1 + [C]#N | 456.9 |
| C-C | [C]#C + N#CN1C[CH]OCC1 | 503.8 |
| C-H | [C]#CC1CN(C#N)CCO1 + [H] (hydrogen atom) | 559.7 |

### C#CC1CN(C(=O)O)CCO1

| bond | radicals formed | bond dissociation enthalpy (kJ/mol) |
| --- | --- | --- |
| C-H | C#C[C]1CN(C(=O)O)CCO1 + [H] (hydrogen atom) | 364.4 |
| C-H | C#CC1CN(C(=O)O)[CH]CO1 + [H] (hydrogen atom) | 397.1 |
| C-H | C#CC1[CH]N(C(=O)O)CCO1 + [H] (hydrogen atom) | 399.7 |
| C-N | C#CC1C[N]CCO1 + O=[C]O | 404.3 |
| C-H | C#CC1CN(C(=O)O)C[CH]O1 + [H] (hydrogen atom) | 409.4 |
| C-O | C#CC1CN([C]=O)CCO1 + [OH] (hydroxyl radical) | 452.9 |
| O-H | C#CC1CN(C([O])=O)CCO1 + [H] (hydrogen atom) | 453.9 |
| C-C | [C]#C + O=C(O)N1C[CH]OCC1 | 504.1 |
| C-H | [C]#CC1CN(C(=O)O)CCO1 + [H] (hydrogen atom) | 557.9 |

### C#CC1CN(C(C)=O)CCO1

| bond | radicals formed | bond dissociation enthalpy (kJ/mol) |
| --- | --- | --- |
| C-C | C#CC1CN([C]=O)CCO1 + [CH3] (methyl radical) | 362.9 |
| C-H | C#C[C]1CN(C(C)=O)CCO1 + [H] (hydrogen atom) | 363.3 |
| C-N | C#CC1C[N]CCO1 + C[C]=O (acetyl radical) | 379.4 |
| C-H | C#CC1CN(C(C)=O)[CH]CO1 + [H] (hydrogen atom) | 390.6 |
| C-H | C#CC1[CH]N(C(C)=O)CCO1 + [H] (hydrogen atom) | 391.0 |
| C-H | C#CC1CN(C(C)=O)C[CH]O1 + [H] (hydrogen atom) | 408.3 |
| C-H | C#CC1CN(C([CH2])=O)CCO1 + [H] (hydrogen atom) | 414.9 |
| C-C | [C]#C + CC(=O)N1C[CH]OCC1 | 505.9 |
| C-H | [C]#CC1CN(C(C)=O)CCO1 + [H] (hydrogen atom) | 554.1 |

### C#CC1CN(C(C)C)CCO1

| bond | radicals formed | bond dissociation enthalpy (kJ/mol) |
| --- | --- | --- |
| C-N | C#CC1C[N]CCO1 + C[CH]C (isopropyl radical) | 330.3 |
| C-C | C#CC1CN([CH]C)CCO1 + [CH3] (methyl radical) | 341.3 |
| C-H | C#C[C]1CN(C(C)C)CCO1 + [H] (hydrogen atom) | 362.3 |
| C-H | C#CC1CN(C(C)C)[CH]CO1 + [H] (hydrogen atom) | 385.8 |
| C-H | C#CC1CN([C](C)C)CCO1 + [H] (hydrogen atom) | 386.3 |
| C-H | C#CC1[CH]N(C(C)C)CCO1 + [H] (hydrogen atom) | 388.4 |
| C-H | C#CC1CN(C(C)C)C[CH]O1 + [H] (hydrogen atom) | 408.2 |
| C-H | C#CC1CN(C([CH2])C)CCO1 + [H] (hydrogen atom) | 426.6 |
| C-C | [C]#C + CC(C)N1C[CH]OCC1 | 504.9 |
| C-H | [C]#CC1CN(C(C)C)CCO1 + [H] (hydrogen atom) | 557.6 |

### C#CC1CN(C(N)=O)CCO1

| bond | radicals formed | bond dissociation enthalpy (kJ/mol) |
| --- | --- | --- |
| C-H | C#C[C]1CN(C(N)=O)CCO1 + [H] (hydrogen atom) | 362.8 |
| C-N | C#CC1C[N]CCO1 + N[C]=O | 371.4 |
| C-H | C#CC1CN(C(N)=O)[CH]CO1 + [H] (hydrogen atom) | 389.7 |
| C-H | C#CC1[CH]N(C(N)=O)CCO1 + [H] (hydrogen atom) | 392.0 |
| C-N | C#CC1CN([C]=O)CCO1 + [NH2] (amino radical) | 398.2 |
| C-H | C#CC1CN(C(N)=O)C[CH]O1 + [H] (hydrogen atom) | 408.1 |
| N-H | C#CC1CN(C([NH])=O)CCO1 + [H] (hydrogen atom) | 444.4 |
| C-C | [C]#C + NC(=O)N1C[CH]OCC1 | 503.2 |
| C-H | [C]#CC1CN(C(N)=O)CCO1 + [H] (hydrogen atom) | 554.0 |

### C#CC1CN(C2CC2)CCO1

| bond | radicals formed | bond dissociation enthalpy (kJ/mol) |
| --- | --- | --- |
| C-H | C#C[C]1CN(C2CC2)CCO1 + [H] (hydrogen atom) | 362.4 |
| C-N | C#CC1C[N]CCO1 + [CH]1CC1 | 385.1 |
| C-H | C#CC1CN(C2CC2)[CH]CO1 + [H] (hydrogen atom) | 392.3 |
| C-H | C#CC1[CH]N(C2CC2)CCO1 + [H] (hydrogen atom) | 392.6 |
| C-H | C#CC1CN(C2CC2)C[CH]O1 + [H] (hydrogen atom) | 407.7 |
| C-H | C#CC1CN([C]2CC2)CCO1 + [H] (hydrogen atom) | 419.2 |
| C-H | C#CC1CN(C2[CH]C2)CCO1 + [H] (hydrogen atom) | 458.5 |
| C-C | [C]#C + [CH]1CN(C2CC2)CCO1 | 505.0 |
| C-H | [C]#CC1CN(C2CC2)CCO1 + [H] (hydrogen atom) | 558.3 |

### C#CC1CN(C=C)CCO1

| bond | radicals formed | bond dissociation enthalpy (kJ/mol) |
| --- | --- | --- |
| C-H | C#C[C]1CN(C=C)CCO1 + [H] (hydrogen atom) | 362.7 |
| C-H | C#CC1CN(C=C)[CH]CO1 + [H] (hydrogen atom) | 386.9 |
| C-H | C#CC1[CH]N(C=C)CCO1 + [H] (hydrogen atom) | 389.6 |
| C-N | C#CC1C[N]CCO1 + [CH]=C (vinyl radical) | 404.6 |
| C-H | C#CC1CN(C=C)C[CH]O1 + [H] (hydrogen atom) | 407.5 |
| C-H | C#CC1CN([C]=C)CCO1 + [H] (hydrogen atom) | 450.5 |
| C-H | [CH]=CN1CCOC(C#C)C1 + [H] (hydrogen atom) | 470.4 |
| C-C | [C]#C + C=CN1C[CH]OCC1 | 504.0 |
| C-H | [C]#CC1CN(C=C)CCO1 + [H] (hydrogen atom) | 558.6 |